## Conformers of CC(C)[C@@H](O)C(=O)OCCN, calculated (gas phase, atoms numbered as in the SMILES, hydrogens last, machine-learned potential, ±0.1 kcal/mol)

{"conformer": "1", "shape": "C1-C2-C4-O5 59°; C2-C4-O5-H20 122°; C2-C4-C6-O7 -120°; C4-C6-O8-C9 -177°; C6-O8-C9-C10 85°; hydrogen bond O5-H···O7 2.04 Å", "delta_e_kcal_per_mol": 0.00}
{"conformer": "2", "shape": "C1-C2-C4-O5 59°; C2-C4-O5-H20 122°; C2-C4-C6-O7 -120°; C4-C6-O8-C9 -178°; C6-O8-C9-C10 175°; hydrogen bond O5-H···O7 2.04 Å", "delta_e_kcal_per_mol": 0.00}
{"conformer": "3", "shape": "C1-C2-C4-O5 59°; C2-C4-O5-H20 122°; C2-C4-C6-O7 -120°; C4-C6-O8-C9 -178°; C6-O8-C9-C10 82°; hydrogen bond O5-H···O7 2.04 Å", "delta_e_kcal_per_mol": 0.93}
{"conformer": "4", "shape": "C1-C2-C4-O5 170°; C2-C4-O5-H20 106°; C2-C4-C6-O7 -103°; C4-C6-O8-C9 -176°; C6-O8-C9-C10 97°; hydrogen bond O5-H···O7 2.08 Å", "delta_e_kcal_per_mol": 1.27}
{"conformer": "5", "shape": "C1-C2-C4-O5 59°; C2-C4-O5-H20 120°; C2-C4-C6-O7 -118°; C4-C6-O8-C9 -179°; C6-O8-C9-C10 177°; hydrogen bond O5-H···O7 2.04 Å", "delta_e_kcal_per_mol": 1.35}